Reaction thermochemistry, calculated (gas phase, 298.15 K, ±0.03 eV)

reaction	reaction enthalpy (eV)
CCc1ccc(N)cc1 + OCCC=S = Nc1ccc(CC(=S)CCO)cc1 + C	-0.435
O=C(O)C(=S)CCO + Cl = O=C(O)C(=S)CCCl + O	-0.255
CC(=S)C(=O)O + Cc1ccc(Cl)cc1 = O=C(O)C(=S)Cc1ccc(Cl)cc1 + C	-0.093
O=C(O)CC(=S)C(Cl)Br + Cl = O=C(O)CC(=S)CBr + ClCl	1.015
CC(=S)CC1CCC1 + O=C=O = O=C(O)CC(=S)CC1CCC1	0.395
OC(O)C(=S)Cc1ccc(Cl)cc1 = O=CC(=S)Cc1ccc(Cl)cc1 + O	0.320
OCC(=S)Cc1ccccc1 = O=CC(=S)Cc1ccccc1 + [H][H]	0.771
CC[N+](=O)[O-] + S=CS = O=[N+]([O-])CC(=S)S + C	-0.025
O=[N+]([O-])c1ccc(C(=S)CCl)c(Cl)c1 + Cl = O=[N+]([O-])c1ccc(C(=S)CCl)cc1 + ClCl	1.094
C=S + CCB(O)O = OB(O)CC=S + C	-0.522
OC(=S)C(Cl)Cl + Cl = OC(=S)CCl + ClCl	1.049
CC(O)=S + Cc1ccccc1 = OC(=S)Cc1ccccc1 + C	-0.073